Bond dissociation enthalpies, calculated (isolated molecules, 298.15 K, some bonds left out, from a machine-learned potential, ±0.03 eV)

c1nnnc2nc3c(cc12)CCC3:

| bond | radicals formed | bond dissociation enthalpy (eV) |
| --- | --- | --- |
| C-H | [c]1c2c(nc3nnncc13)CCC2 + [H] (hydrogen atom) | 4.870 |
| C-H | [CH]1CCc2nc3nnncc3cc21 + [H] (hydrogen atom) | 3.693 |
| C-H | [CH]1Cc2cc3cnnnc3nc2C1 + [H] (hydrogen atom) | 4.236 |
| C-H | [CH]1CCc2cc3cnnnc3nc21 + [H] (hydrogen atom) | 3.794 |

C=COC(C=Cc1ccc(N)cc1)CC#N:

| bond | radicals formed | bond dissociation enthalpy (eV) |
| --- | --- | --- |
| C-O | [CH]=C (vinyl radical) + N#CCC([O])C=Cc1ccc(N)cc1 | 4.379 |
| C-O | C=C[O] + N#CC[CH]C=Cc1ccc(N)cc1 | 2.092 |
| C-C | C=CO[CH]CC#N + [CH]=Cc1ccc(N)cc1 | 4.333 |
| C-C | [CH]=CC(CC#N)OC=C + Nc1cc[c]cc1 | 5.165 |
| C-N | C=COC(C=Cc1cc[c]cc1)CC#N + [NH2] (amino radical) | 4.557 |
| C-C | C=CO[CH]C=Cc1ccc(N)cc1 + [CH2]C#N | 2.723 |
| C-C | [CH2]C(C=Cc1ccc(N)cc1)OC=C + [C]#N | 5.322 |
| C-H | [CH]=COC(C=Cc1ccc(N)cc1)CC#N + [H] (hydrogen atom) | 4.880 |
| C-H | C=[C]OC(C=Cc1ccc(N)cc1)CC#N + [H] (hydrogen atom) | 4.760 |
| C-H | C=CO[C](C=Cc1ccc(N)cc1)CC#N + [H] (hydrogen atom) | 3.435 |
| C-H | C=COC([C]=Cc1ccc(N)cc1)CC#N + [H] (hydrogen atom) | 4.772 |
| C-H | C=COC(C=[C]c1ccc(N)cc1)CC#N + [H] (hydrogen atom) | 4.476 |
| C-H | C=COC(C=Cc1[c]cc(N)cc1)CC#N + [H] (hydrogen atom) | 4.855 |
| C-H | C=COC(C=Cc1c[c]c(N)cc1)CC#N + [H] (hydrogen atom) | 4.908 |
| N-H | C=COC(C=Cc1ccc([NH])cc1)CC#N + [H] (hydrogen atom) | 3.880 |
| C-H | C=COC([CH]C#N)C=Cc1ccc(N)cc1 + [H] (hydrogen atom) | 4.097 |

O=C(OCCCl)OCc1ccc(C(F)(F)F)cc1:

| bond | radicals formed | bond dissociation enthalpy (eV) |
| --- | --- | --- |
| C-O | O=[C]OCc1ccc(C(F)(F)F)cc1 + [O]CCCl | 4.432 |
| C-O | [O]C(=O)OCc1ccc(C(F)(F)F)cc1 + [CH2]CCl | 3.863 |
| C-C | [CH2]OC(=O)OCc1ccc(C(F)(F)F)cc1 + [CH2]Cl | 3.823 |
| C-Cl | [CH2]COC(=O)OCc1ccc(C(F)(F)F)cc1 + [Cl] (chlorine atom) | 3.665 |
| C-O | O=[C]OCCCl + [O]Cc1ccc(C(F)(F)F)cc1 | 4.458 |
| C-O | [O]C(=O)OCCCl + [CH2]c1ccc(C(F)(F)F)cc1 | 3.355 |
| C-C | [CH2]OC(=O)OCCCl + FC(F)(F)c1cc[c]cc1 | 4.457 |
| C-C | O=C(OCCCl)OCc1cc[c]cc1 + F[C](F)F | 4.782 |
| C-F | O=C(OCCCl)OCc1ccc([C](F)F)cc1 + [F] (fluorine atom) | 5.156 |
| C-H | O=C(O[CH]CCl)OCc1ccc(C(F)(F)F)cc1 + [H] (hydrogen atom) | 4.212 |
| C-H | O=C(OC[CH]Cl)OCc1ccc(C(F)(F)F)cc1 + [H] (hydrogen atom) | 4.238 |
| C-H | O=C(O[CH]c1ccc(C(F)(F)F)cc1)OCCCl + [H] (hydrogen atom) | 3.756 |
| C-H | O=C(OCCCl)OCc1[c]cc(C(F)(F)F)cc1 + [H] (hydrogen atom) | 4.960 |
| C-H | O=C(OCCCl)OCc1c[c]c(C(F)(F)F)cc1 + [H] (hydrogen atom) | 4.958 |